# Electron affinities of radicals, computed (gas phase, 298.15 K, ±0.5 kcal/mol)

| radical | anion | electron affinity (kcal/mol) |
| --- | --- | --- |
| COc1cccc([N]CC2CC2)c1 | COc1cccc([N-]CC2CC2)c1 | 40.5 |
| C=Cc1ccncc1[S] | C=Cc1ccncc1[S-] | 62.4 |